# Computed enthalpies of isomers (gas phase, 298.15 K)

## C19H24N4O (±0.04 eV)

| isomer | ΔH relative to the lowest isomer listed (eV) |
| --- | --- |
| c1nnnc2cc(CO[C@H]3[C@H]4CCCC[C@@H]4[C@H]4CCC[C@H]43)ncc12 | 2.805 |
| NN[C@H]1CCC[C@@H]2[C@@H](/C=C/c3ccccn3)c3ncoc3[C@H]2CC1 | 3.344 |
| CN(C)[C@H]1CCCc2onc(CNc3cccc4cc[nH]c34)c2C1 | 2.430 |
| NC(=O)c1cc2ccncc2nc1C[C@H]1CC[C@@H]2CNCC[C@H]2C1 | 0.000 |

## C13H25BN2O5 (±0.013 eV)

| isomer | ΔH relative to the lowest isomer listed (eV) |
| --- | --- |
| OCCCN1CC[C@H]2CC[C@](CO)(B(O)O)[C@@H]2[C@H]1/C=N/O | 0.000 |
| OCCCN1CC[C@H]2CC[C@](CO)(B(O)O)[C@@H]2[C@@H]1/C=N/O | 0.292 |
| OCCCN1CC[C@H]2CC[C@](CO)(B(O)O)[C@H]2[C@H]1/C=N/O | 0.158 |
| OCCCN1CC[C@H]2CC[C@](CO)(B(O)O)[C@@H]2[C@@H]1/C=N\O | 0.113 |